# Vibrations, calculated (gas phase, harmonic)

## C=C(C)[C@@H]1C[N@@]1[S@](C)=O, C6H11NOS

Harmonic vibrations (cm^-1): 49, 81, 101, 170, 187, 210, 239, 268, 319, 364, 431, 475, 512, 539, 663, 712, 745, 792, 898, 928, 936, 955, 966, 996, 1025, 1042, 1080, 1109, 1135, 1141, 1178, 1246, 1276, 1333, 1410, 1435, 1445, 1455, 1465, 1488, 1495, 1502, 1706, 3030, 3049, 3090, 3122, 3123, 3132, 3151, 3156, 3167, 3227, 3246
Zero-point energy: 102.9 kcal/mol
Entropy at 298.15 K (vibrations below 60 cm^-1 counted as 60): 418.3 J/(mol K)
Rotational constants (GHz): 2.636, 0.872, 0.797

## C=C(C)[C@@H]1C[N@]1[S@@](C)=O, C6H11NOS

Harmonic vibrations (cm^-1): 57, 91, 168, 175, 205, 214, 238, 276, 332, 399, 414, 467, 499, 554, 612, 708, 718, 776, 869, 922, 927, 957, 979, 1001, 1022, 1057, 1075, 1114, 1132, 1145, 1174, 1276, 1330, 1334, 1383, 1415, 1454, 1460, 1470, 1487, 1505, 1518, 1687, 3036, 3054, 3112, 3120, 3140, 3141, 3148, 3164, 3168, 3218, 3232
Zero-point energy: 103.1 kcal/mol
Entropy at 298.15 K (vibrations below 60 cm^-1 counted as 60): 410.9 J/(mol K)
Rotational constants (GHz): 1.986, 1.146, 1.079

## C=C(C)[C@@H]1CN1c1ccc([N+](=O)[O-])cc1, C11H12N2O2

Harmonic vibrations (cm^-1): 35, 40, 62, 67, 84, 156, 177, 202, 235, 296, 306, 380, 396, 422, 470, 500, 521, 527, 543, 625, 641, 704, 725, 770, 771, 791, 837, 866, 873, 912, 918, 934, 981, 990, 991, 1008, 1028, 1058, 1073, 1103, 1121, 1130, 1135, 1159, 1189, 1212, 1316, 1329, 1340, 1350, 1383, 1404, 1426, 1447, 1465, 1484, 1506, 1514, 1536, 1578, 1645, 1651, 1702, 3040, 3105, 3119, 3130, 3140, 3145, 3195, 3197, 3219, 3233, 3233, 3235
Zero-point energy: 134.4 kcal/mol
Entropy at 298.15 K (vibrations below 60 cm^-1 counted as 60): 491.6 J/(mol K)
Rotational constants (GHz): 1.874, 0.253, 0.233

## C=C(C)[C@@H]1CN1c1ccccc1, C11H13N

Harmonic vibrations (cm^-1): 40, 50, 87, 123, 177, 202, 275, 293, 391, 414, 453, 479, 505, 539, 595, 625, 704, 712, 770, 771, 793, 844, 906, 911, 914, 933, 981, 986, 998, 1007, 1018, 1045, 1056, 1072, 1096, 1107, 1128, 1157, 1171, 1189, 1213, 1313, 1330, 1340, 1353, 1401, 1425, 1464, 1483, 1487, 1507, 1512, 1532, 1632, 1650, 1700, 3039, 3104, 3116, 3131, 3138, 3144, 3178, 3182, 3191, 3197, 3209, 3214, 3234
Zero-point energy: 132.9 kcal/mol
Entropy at 298.15 K (vibrations below 60 cm^-1 counted as 60): 434.2 J/(mol K)
Rotational constants (GHz): 2.356, 0.514, 0.457